# Heats of reaction, calculated (isolated molecules, 298.15 K, ±0.4 to 0.7 kcal/mol)

reaction                                          type                                             reaction enthalpy (kcal/mol)  Gibbs energy of reaction (kcal/mol)
OB(O)C=CB(O)O + [H][H] -> OB(O)CCB(O)O            hydrogenation of the C=C bond                    -25.2                         -17.2
OB(O)C=CB(O)O + BrBr -> OB(O)C(Br)C(Br)B(O)O      addition of bromine to the C=C bond              -24.9                         -13.8
OB(O)C=CB(O)O + Br -> OB(O)CC(Br)B(O)O            addition of hydrogen bromide to the C=C bond     -14.6                         -4.4
OB(O)C=CB(O)O + O -> OB(O)CC(O)B(O)O              addition of water to the C=C bond                -8.4                          2.7
OB(O)C=CB(O)O + Cl -> OB(O)CC(Cl)B(O)O            addition of hydrogen chloride to the C=C bond    -12.2                         -2.1
OB(O)C=CB(O)O + C=CC=C -> OB(O)C1CC=CCC1B(O)O     Diels-Alder reaction with 1,3-butadiene          -32.7                         -18.1
OB(O)C=CC(F)F + C=CC=C -> OB(O)C1CC=CCC1C(F)F     Diels-Alder reaction with 1,3-butadiene          -38.7                         -23.0
OB(O)C=CC(F)F + C -> CC=CB(O)O + FCF              exchange of groups with methane                  5.5                           3.8
OB(O)C=CC(F)F + BrBr -> OB(O)C(Br)C(Br)C(F)F      addition of bromine to the C=C bond              -27.1                         -15.0
OB(O)C=CC(F)F + O -> OB(O)CC(O)C(F)F              addition of water to the C=C bond                -13.6                         -1.6
OB(O)C=CC(F)F + Br -> OB(O)C(Br)CC(F)F            addition of hydrogen bromide to the C=C bond     -18.3                         -7.1
OB(O)C=CC(F)F + Cl -> OB(O)CC(Cl)C(F)F            addition of hydrogen chloride to the C=C bond    -14.5                         -3.0
OB(O)C=CC(F)F + ClCl -> OB(O)C=CC(F)(F)Cl + Cl    chlorination of a saturated carbon               -29.9                         -28.9
OB(O)C=CC(F)F + [H][H] -> OB(O)CCC(F)F            hydrogenation of the C=C bond                    -30.6                         -21.6
OB(O)C=CC1CCC1 + C=CC=C -> OB(O)C1CC=CCC1C1CCC1   Diels-Alder reaction with 1,3-butadiene          -35.1                         -19.8
OB(O)C=CC1CCC1 + O -> OB(O)CC(O)C1CCC1            addition of water to the C=C bond                -12.6                         -0.8
OB(O)C=CC1CCC1 + C -> C=CB(O)O + CC1CCC1          exchange of groups with methane                  6.3                           4.5
OB(O)C=CC1CCC1 + [H][H] -> CCCCC=CB(O)O           opening of the four-membered ring with hydrogen  -33.7                         -26.8
OB(O)C=CC1CCC1 + Br -> OB(O)CC(Br)C1CCC1          addition of hydrogen bromide to the C=C bond     -18.4                         -7.2
OB(O)C=CC1CCC1 + Cl -> OB(O)CC(Cl)C1CCC1          addition of hydrogen chloride to the C=C bond    -16.4                         -5.3
OB(O)C=CC1CCC1 + ClCl -> OB(O)C=CC1(Cl)CCC1 + Cl  chlorination of a saturated carbon               -31.8                         -30.8
OB(O)C=CC1CCC1 + [H][H] -> OB(O)CCC1CCC1          hydrogenation of the C=C bond                    -26.1                         -17.4
OB(O)C=CC1CO1 + O -> OB(O)C(O)CC1CO1              addition of water to the C=C bond                -8.1                          2.7
OB(O)C=CC1CO1 + BrBr -> OB(O)C(Br)C(Br)C1CO1      addition of bromine to the C=C bond              -26.4                         -15.5
OB(O)C=CC1CO1 + ClCl -> OB(O)C=CC1OC1Cl + Cl      chlorination of a saturated carbon               -29.8                         -30.2
OB(O)C=CC1CO1 + Br -> OB(O)CC(Br)C1CO1            addition of hydrogen bromide to the C=C bond     -17.5                         -6.9
OB(O)C=CC1CO1 + Br -> OB(O)C(Br)CC1CO1            addition of hydrogen bromide to the C=C bond     -14.1                         -3.2
OB(O)C=CC1CO1 + ClCl -> OB(O)C=CC1(Cl)CO1 + Cl    chlorination of a saturated carbon               -29.5                         -29.6
OB(O)C=CC1CO1 + C -> C=CB(O)O + CC1CO1            exchange of groups with methane                  6.6                           3.8
OB(O)C=CC1CO1 + O -> OCC(O)C=CB(O)O               opening of the epoxide with water                -19.7                         -10.1
OB(O)C=CCF + Cl -> OB(O)C(Cl)CCF                  addition of hydrogen chloride to the C=C bond    -15.9                         -4.4
OB(O)C=CCF + Br -> OB(O)CC(Br)CF                  addition of hydrogen bromide to the C=C bond     -17.5                         -6.1
OB(O)C=CCF + [H][H] -> OB(O)CCCF                  hydrogenation of the C=C bond                    -29.9                         -20.7
OB(O)C=CCF + ClCl -> OB(O)C=CC(F)Cl + Cl          chlorination of a saturated carbon               -30.8                         -30.0
OB(O)C=CCF + Cl -> OB(O)CC(Cl)CF                  addition of hydrogen chloride to the C=C bond    -15.8                         -4.5
OB(O)C=CCF + C -> C=CB(O)O + CCF                  exchange of groups with methane                  3.2                           1.6
OB(O)C=CCF + C=CC=C -> OB(O)C1CC=CCC1CF           Diels-Alder reaction with 1,3-butadiene          -37.7                         -22.0
OB(O)C=CCF + Br -> OB(O)C(Br)CCF                  addition of hydrogen bromide to the C=C bond     -18.1                         -6.5
OB(O)C=CS + BrBr -> OB(O)C(Br)C(S)Br              addition of bromine to the C=C bond              -21.2                         -9.0
OB(O)C=CS + Cl -> OB(O)CC(S)Cl                    addition of hydrogen chloride to the C=C bond    -10.9                         0.5
OB(O)C=CS + O -> OB(O)CC(O)S                      addition of water to the C=C bond                -9.7                          2.3
OB(O)C=CS + Br -> OB(O)CC(S)Br                    addition of hydrogen bromide to the C=C bond     -12.9                         -1.5
OB(O)C=CS + C=CC=C -> OB(O)C1CC=CCC1S             Diels-Alder reaction with 1,3-butadiene          -35.0                         -19.6
OB(O)C=CS + Cl -> OB(O)C(Cl)CS                    addition of hydrogen chloride to the C=C bond    -12.3                         -1.1
OB(O)C=CS + Br -> OB(O)C(Br)CS                    addition of hydrogen bromide to the C=C bond     -13.8                         -2.5
OB(O)C=CS + O -> OB(O)C(O)CS                      addition of water to the C=C bond                -7.5                          4.2
OC=CBr + Cl -> OC=CCl + Br                        exchange of bromine for chlorine                 1.7                           1.6
OC=CBr + Cl -> OCC(Cl)Br                          addition of hydrogen chloride to the C=C bond    -8.4                          2.1
OC=CBr + C=CC=C -> OC1CC=CCC1Br                   Diels-Alder reaction with 1,3-butadiene          -40.8                         -26.3
OC=CBr + BrBr -> OC(Br)C(Br)Br                    addition of bromine to the C=C bond              -21.9                         -10.8
OC=CBr + Br -> OCC(Br)Br                          addition of hydrogen bromide to the C=C bond     -10.1                         0.4
OC=CBr + O -> OC(O)CBr                            addition of water to the C=C bond                -14.9                         -3.6
OC=CBr + [H][H] -> OCCBr                          hydrogenation of the C=C bond                    -26.1                         -17.6
OC=CBr + Cl -> OC(Cl)CBr                          addition of hydrogen chloride to the C=C bond    -13.9                         -3.3
OC=CC(F)(F)F + C -> C=CO + CC(F)(F)F              exchange of groups with methane                  0.3                           -1.0
OC=CC(F)(F)F + Cl -> OCC(Cl)C(F)(F)F              addition of hydrogen chloride to the C=C bond    -8.2                          2.3
OC=CC(F)(F)F + C -> CC=CO + FC(F)F                exchange of groups with methane                  7.6                           5.1
OC=CC(F)(F)F + O -> OC(O)CC(F)(F)F                addition of water to the C=C bond                -15.2                         -4.2
OC=CC(F)(F)F + Cl -> OC(Cl)CC(F)(F)F              addition of hydrogen chloride to the C=C bond    -13.7                         -3.2
OC=CC(F)(F)F + BrBr -> OC(Br)C(Br)C(F)(F)F        addition of bromine to the C=C bond              -21.3                         -9.9
OC=CC(F)(F)F + Br -> OCC(Br)C(F)(F)F              addition of hydrogen bromide to the C=C bond     -10.1                         0.5
OC=CC(F)(F)F + Br -> OC(Br)CC(F)(F)F              addition of hydrogen bromide to the C=C bond     -15.4                         -4.9